Bonds broken and formed (computed, gas phase, 298.15 K, bond dissociation enthalpies in kJ/mol, from a machine-learned potential, ±2 kJ/mol)

CC(C)c1c[nH]c(Cl)n1 + chloromethane, CCl -> CC(C)(C)c1c[nH]c(Cl)n1 + hydrogen chloride, Cl
Broken: C-H in CC(C)c1c[nH]c(Cl)n1 362.1, C-Cl in chloromethane, CCl 349.7
Formed: C-C in CC(C)(C)c1c[nH]c(Cl)n1 323.5, H-Cl in hydrogen chloride, Cl 431.1
ΔH = 711.8 - 754.6 = -42.8 kJ/mol